**Computed vibrations (isolated molecules, harmonic)**

Cc1c(N)c2c(c(S(C)(=O)=O)c1[N+](=O)[O-])CCC2, C11H14N2O4S

Frequencies (harmonic, cm-1): 51, 64, 98, 111, 116, 140, 167, 171, 181, 193, 217, 226, 254, 272, 287, 295, 326, 351, 366, 380, 398, 447, 465, 512, 526, 549, 563, 594, 618, 634, 692, 748, 760, 776, 779, 857, 859, 889, 900, 942, 976, 985, 1004, 1032, 1048, 1058, 1061, 1104, 1162, 1176, 1183, 1223, 1251, 1266, 1303, 1317, 1337, 1351, 1354, 1375, 1381, 1414, 1428, 1452, 1458, 1468, 1480, 1486, 1492, 1495, 1509, 1515, 1602, 1615, 1649, 1674, 3016, 3033, 3056, 3057, 3063, 3077, 3095, 3119, 3130, 3156, 3162, 3180, 3585, 3692
Zero-point energy: 657.2 kJ/mol
Entropy at 298.15 K (vibrations below 60 cm^-1 counted as 60): 546.9 J/(mol K)
Rotational constants (GHz): 0.505, 0.414, 0.250

Cc1c(N)cc2c(C=O)c[nH]c2c1C#C[C@]1(C(C)C)CC[C@H]1NO, C19H23N3O2

Frequencies (harmonic, cm-1): 6, 24, 30, 70, 76, 94, 98, 121, 127, 132, 135, 157, 169, 190, 198, 215, 232, 241, 251, 291, 302, 305, 310, 332, 335, 339, 354, 370, 376, 411, 436, 440, 452, 470, 483, 500, 532, 542, 590, 598, 623, 631, 655, 662, 714, 724, 753, 771, 829, 836, 863, 885, 888, 894, 898, 917, 929, 938, 964, 967, 994, 1012, 1017, 1037, 1054, 1056, 1077, 1094, 1108, 1119, 1132, 1152, 1159, 1170, 1210, 1215, 1234, 1238, 1252, 1276, 1278, 1282, 1314, 1331, 1344, 1366, 1370, 1371, 1396, 1404, 1406, 1415, 1419, 1422, 1455, 1475, 1482, 1482, 1491, 1494, 1494, 1497, 1501, 1509, 1518, 1544, 1573, 1629, 1660, 1675, 1728, 2276, 2917, 3018, 3028, 3032, 3032, 3045, 3075, 3080, 3083, 3098, 3108, 3112, 3115, 3136, 3137, 3148, 3198, 3254, 3483, 3557, 3657, 3665, 3839
Zero-point energy: 1027.0 kJ/mol
Entropy at 298.15 K (vibrations below 60 cm^-1 counted as 60): 677.9 J/(mol K)
Rotational constants (GHz): 0.386, 0.124, 0.102

Cc1c(N)cncc1NC(=O)N[C@H]1C[C@H]2[C@H](OC[C@@H]2N)[C@H]1/C=N\O, C15H22N6O3

Frequencies (harmonic, cm-1): 24, 26, 52, 60, 80, 88, 102, 128, 134, 150, 168, 194, 200, 223, 239, 245, 258, 284, 286, 316, 319, 332, 369, 383, 404, 412, 441, 454, 485, 496, 518, 535, 550, 568, 576, 605, 626, 635, 678, 703, 717, 725, 741, 770, 781, 789, 825, 845, 848, 874, 892, 896, 914, 922, 928, 933, 940, 958, 968, 989, 1004, 1031, 1050, 1062, 1082, 1091, 1097, 1107, 1123, 1139, 1155, 1160, 1193, 1212, 1223, 1228, 1235, 1260, 1267, 1274, 1293, 1301, 1310, 1316, 1325, 1332, 1341, 1343, 1354, 1363, 1374, 1400, 1407, 1410, 1417, 1428, 1432, 1472, 1488, 1491, 1504, 1515, 1535, 1565, 1624, 1639, 1658, 1662, 1701, 1754, 2989, 3026, 3048, 3067, 3069, 3074, 3078, 3087, 3095, 3122, 3130, 3150, 3152, 3167, 3174, 3494, 3536, 3586, 3604, 3607, 3633, 3662
Zero-point energy: 1010.2 kJ/mol
Entropy at 298.15 K (vibrations below 60 cm^-1 counted as 60): 639.2 J/(mol K)
Rotational constants (GHz): 0.417, 0.169, 0.154

Cc1c(N)cncc1NC(=O)N[C@H]1C[C@H]2[C@@H](OC[C@@H]2N)[C@H]1/C=N/O, C15H22N6O3

Frequencies (harmonic, cm-1): 16, 24, 36, 57, 74, 81, 86, 106, 126, 143, 153, 163, 182, 214, 223, 249, 260, 266, 275, 294, 329, 334, 337, 345, 362, 405, 424, 449, 476, 482, 495, 535, 540, 558, 572, 600, 613, 622, 636, 643, 662, 686, 692, 739, 764, 777, 792, 836, 845, 861, 872, 899, 919, 943, 951, 955, 966, 972, 990, 998, 1009, 1022, 1057, 1070, 1084, 1103, 1138, 1146, 1150, 1157, 1172, 1196, 1200, 1204, 1212, 1232, 1234, 1256, 1282, 1287, 1293, 1300, 1314, 1319, 1325, 1328, 1348, 1360, 1366, 1378, 1393, 1403, 1411, 1423, 1424, 1441, 1462, 1495, 1496, 1499, 1502, 1522, 1538, 1573, 1620, 1640, 1659, 1669, 1700, 1758, 2947, 3012, 3028, 3045, 3048, 3052, 3060, 3092, 3101, 3104, 3120, 3125, 3142, 3156, 3191, 3493, 3564, 3567, 3584, 3632, 3633, 3668
Zero-point energy: 1007.5 kJ/mol
Entropy at 298.15 K (vibrations below 60 cm^-1 counted as 60): 655.0 J/(mol K)
Rotational constants (GHz): 0.395, 0.141, 0.133

Cc1c(N)nc(C#CN)c(C[C@H]2NCC[C@@H]3CCC[C@H]32)c1F, C17H23FN4

Frequencies (harmonic, cm-1): 21, 34, 47, 62, 65, 71, 104, 119, 132, 136, 154, 160, 191, 234, 244, 288, 296, 311, 326, 330, 337, 357, 377, 385, 396, 420, 434, 462, 470, 501, 528, 541, 570, 601, 620, 636, 644, 648, 680, 701, 735, 755, 777, 792, 812, 842, 858, 886, 913, 916, 937, 946, 972, 991, 1008, 1026, 1041, 1057, 1060, 1084, 1107, 1113, 1130, 1143, 1168, 1174, 1174, 1202, 1208, 1227, 1245, 1253, 1256, 1265, 1268, 1297, 1309, 1317, 1324, 1326, 1329, 1342, 1352, 1375, 1388, 1396, 1405, 1408, 1411, 1436, 1468, 1482, 1486, 1493, 1494, 1500, 1500, 1501, 1506, 1510, 1521, 1611, 1642, 1647, 1676, 2318, 2964, 2992, 3008, 3026, 3037, 3043, 3043, 3047, 3063, 3063, 3069, 3083, 3085, 3092, 3093, 3112, 3118, 3152, 3521, 3549, 3572, 3645, 3687
Zero-point energy: 1009.7 kJ/mol
Entropy at 298.15 K (vibrations below 60 cm^-1 counted as 60): 633.7 J/(mol K)
Rotational constants (GHz): 0.431, 0.193, 0.141

Cc1c(N)nc(C#CN)c(C[C@H]2NCC[C@@H]3CCC[C@@H]32)c1F, C17H23FN4

Frequencies (harmonic, cm-1): 24, 38, 53, 64, 76, 90, 104, 131, 144, 145, 159, 163, 189, 240, 258, 290, 296, 308, 324, 339, 349, 352, 362, 389, 400, 428, 443, 453, 469, 507, 533, 554, 577, 592, 600, 635, 648, 650, 655, 695, 727, 787, 791, 809, 828, 839, 867, 888, 909, 915, 930, 948, 979, 1004, 1026, 1035, 1054, 1060, 1066, 1079, 1082, 1098, 1110, 1156, 1168, 1174, 1184, 1203, 1209, 1222, 1245, 1249, 1255, 1265, 1268, 1294, 1295, 1313, 1321, 1334, 1338, 1348, 1363, 1372, 1381, 1384, 1395, 1410, 1433, 1436, 1465, 1477, 1482, 1490, 1494, 1496, 1498, 1501, 1508, 1512, 1523, 1608, 1641, 1644, 1672, 2315, 2933, 2946, 3019, 3026, 3034, 3036, 3049, 3051, 3061, 3062, 3078, 3079, 3084, 3085, 3091, 3110, 3114, 3152, 3512, 3551, 3576, 3650, 3692
Zero-point energy: 1010.2 kJ/mol
Entropy at 298.15 K (vibrations below 60 cm^-1 counted as 60): 626.4 J/(mol K)
Rotational constants (GHz): 0.438, 0.197, 0.152